Bond strengths, computed (isolated molecules, 298.15 K, ±0.02 eV):

FCNc1cccc(S)c1

bond: radicals formed | bond dissociation enthalpy (eV)
- C-F: fluorine atom ([F]) + [CH2]Nc1cccc(S)c1 | 4.732
- C-N: [CH2]F + [NH]c1cccc(S)c1 | 3.507
- C-N: [NH]CF + Sc1c[c]ccc1 | 4.422
- C-S: FCNc1c[c]ccc1 + sulfanyl radical ([SH]) | 3.803
- C-H: F[CH]Nc1cccc(S)c1 + hydrogen atom ([H]) | 4.276
- N-H: FC[N]c1cccc(S)c1 + hydrogen atom ([H]) | 4.006
- C-H: FCNc1[c]ccc(S)c1 + hydrogen atom ([H]) | 4.924
- C-H: FCNc1c[c]cc(S)c1 + hydrogen atom ([H]) | 4.880
- C-H: FCNc1cc[c]c(S)c1 + hydrogen atom ([H]) | 4.937
- S-H: FCNc1cccc([S])c1 + hydrogen atom ([H]) | 3.493
- C-H: FCNc1[c]c(S)ccc1 + hydrogen atom ([H]) | 4.902

Fc1cccc(NCBr)c1

- C-F: fluorine atom ([F]) + BrCNc1c[c]ccc1 | 5.490
- C-N: Fc1c[c]ccc1 + [NH]CBr | 4.501
- C-N: [NH]c1cccc(F)c1 + [CH2]Br | 3.336
- C-Br: [CH2]Nc1cccc(F)c1 + bromine atom ([Br]) | 2.816
- C-H: Fc1[c]ccc(NCBr)c1 + hydrogen atom ([H]) | 5.041
- C-H: Fc1c[c]cc(NCBr)c1 + hydrogen atom ([H]) | 4.906
- C-H: Fc1cc[c]c(NCBr)c1 + hydrogen atom ([H]) | 4.940
- N-H: Fc1cccc([N]CBr)c1 + hydrogen atom ([H]) | 4.004
- C-H: Fc1cccc(N[CH]Br)c1 + hydrogen atom ([H]) | 4.168
- C-H: Fc1[c]c(NCBr)ccc1 + hydrogen atom ([H]) | 5.017

Fc1cccc(NCCc2ccccc2)c1

- C-F: fluorine atom ([F]) + [c]1cccc(NCCc2ccccc2)c1 | 5.497
- C-N: Fc1c[c]ccc1 + [NH]CCc1ccccc1 | 4.452
- C-N: [NH]c1cccc(F)c1 + [CH2]Cc1ccccc1 | 3.308
- C-C: [CH2]Nc1cccc(F)c1 + benzyl radical ([CH2]c1ccccc1) | 3.056
- C-C: [CH2]CNc1cccc(F)c1 + phenyl radical ([c]1ccccc1) | 4.545
- C-H: Fc1[c]ccc(NCCc2ccccc2)c1 + hydrogen atom ([H]) | 5.040
- C-H: Fc1c[c]cc(NCCc2ccccc2)c1 + hydrogen atom ([H]) | 4.887
- C-H: Fc1cc[c]c(NCCc2ccccc2)c1 + hydrogen atom ([H]) | 4.917
- N-H: Fc1cccc([N]CCc2ccccc2)c1 + hydrogen atom ([H]) | 3.879
- C-H: Fc1cccc(N[CH]Cc2ccccc2)c1 + hydrogen atom ([H]) | 3.968
- C-H: Fc1cccc(NC[CH]c2ccccc2)c1 + hydrogen atom ([H]) | 3.930
- C-H: Fc1cccc(NCCc2[c]cccc2)c1 + hydrogen atom ([H]) | 4.876
- C-H: Fc1cccc(NCCc2c[c]ccc2)c1 + hydrogen atom ([H]) | 4.880
- C-H: Fc1cccc(NCCc2cc[c]cc2)c1 + hydrogen atom ([H]) | 4.896
- C-H: Fc1[c]c(NCCc2ccccc2)ccc1 + hydrogen atom ([H]) | 4.986